Calculated heats of reaction (gas phase, 298.15 K, ±0.6 kcal/mol)

reaction,reaction enthalpy (kcal/mol),ΔG (kcal/mol),log10 K
NC1CC=CC(=NO)C1 + O ⇌ NC1CC=CC(=O)C1 + NO,12.1,10.5,-7.7
NC1CC(=O)C(Br)C(Br)C1 ⇌ NC1CC=CC(=O)C1 + BrBr,23.8,12.3,-9.0
NC1(Cl)CC=CC(=O)C1 + Cl ⇌ NC1CC=CC(=O)C1 + ClCl,35.5,34.6,-25.4
NC1CC(=O)CC(Br)C1 ⇌ NC1CC=CC(=O)C1 + Br,14.2,3.3,-2.4
NC1CCC(O)C(=O)C1 ⇌ NC1CC=CC(=O)C1 + O,9.3,-2.4,1.8
COC1(O)C=CCC(N)C1 ⇌ NC1CC=CC(=O)C1 + CO,5.3,-7.8,5.7
CN=C1C=CCC(N)C1 + O ⇌ NC1CC=CC(=O)C1 + CN,1.2,0.1,-0.1
NC1CC(=O)CC(Cl)C1 ⇌ NC1CC=CC(=O)C1 + Cl,11.7,0.9,-0.7
CC1CC=CC(=O)C1 + CN ⇌ NCC1CC=CC(=O)C1 + C,-4.5,-2.6,1.9
N#CC1(O)C=CCC(CN)C1 ⇌ NCC1CC=CC(=O)C1 + C#N,8.9,-3.6,2.7
NC(Cl)C1CC=CC(=O)C1 + Cl ⇌ NCC1CC=CC(=O)C1 + ClCl,35.4,34.6,-25.4
NCC1CC(=O)C(Br)C(Br)C1 ⇌ NCC1CC=CC(=O)C1 + BrBr,24.5,12.8,-9.4
NCC1CCC(Br)C(=O)C1 ⇌ NCC1CC=CC(=O)C1 + Br,12.4,1.4,-1.0
NCC1CC=CC(O)(O)C1 ⇌ NCC1CC=CC(=O)C1 + O,2.1,-10.6,7.8
NCC1CCCC(=O)C1 ⇌ NCC1CC=CC(=O)C1 + [H][H],25.0,16.0,-11.8
COC1(O)C=CCC(CN)C1 ⇌ NCC1CC=CC(=O)C1 + CO,5.1,-8.9,6.5